# Computed vibrations (isolated molecules, harmonic)

## CC/C(=N\CC(C)=O)OC, C7H13NO2

Harmonic vibrations (cm^-1): 55, 68, 97, 103, 118, 141, 202, 218, 243, 282, 298, 341, 395, 458, 494, 578, 651, 701, 790, 803, 819, 880, 980, 987, 1041, 1084, 1105, 1122, 1148, 1185, 1198, 1230, 1257, 1282, 1342, 1364, 1368, 1397, 1412, 1474, 1478, 1481, 1486, 1490, 1492, 1506, 1510, 1524, 1729, 1785, 2984, 3044, 3054, 3054, 3056, 3068, 3114, 3116, 3132, 3134, 3150, 3164, 3165
Zero-point energy: 517.0 kJ/mol
Entropy at 298.15 K (vibrations below 60 cm^-1 counted as 60): 450.0 J/(mol K)
Rotational constants (GHz): 2.029, 0.858, 0.701

## O=C(O)C(=O)CBr, C3H3BrO3

Harmonic vibrations (cm^-1): 62, 74, 142, 256, 390, 435, 533, 584, 646, 687, 779, 827, 913, 1088, 1186, 1228, 1282, 1412, 1463, 1770, 1846, 3126, 3211, 3687
Zero-point energy: 165.2 kJ/mol
Entropy at 298.15 K (vibrations below 60 cm^-1 counted as 60): 366.3 J/(mol K)
Rotational constants (GHz): 3.384, 1.012, 0.885